Interaction energies, calculated (gas phase, molecules kept rigid in the shapes that they have in contact, zero with the same shapes far apart, machine-learned potential, ±0.1 kcal/mol)

**N#CC[C@@H](F)Cl and C=C, C···C**

distance (Å)  interaction energy (kcal/mol)
3.15          -2.0
3.35          -3.1
3.55          -3.3
3.75          -3.2
3.95          -2.8
4.25          -2.3
4.55          -1.8
5.05          -1.1
5.55          -0.7
6.55          -0.3
7.55          -0.2
9.55          0.0

**C#CCS and CC(N)=O, C···O**

distance (Å)  interaction energy (kcal/mol)
2.74          -3.6
2.94          -5.8
3.14          -6.3
3.34          -6.0
3.54          -5.3
3.84          -4.2
4.14          -3.2
4.64          -2.0
5.14          -1.3
6.14          -0.6
7.14          -0.3
9.14          -0.1

**COCC(=O)O and O=c1cc[nH]c(=O)[nH]1, H···O**

distance (Å)  interaction energy (kcal/mol)
1.26          -4.3
1.46          -17.5
1.66          -20.3
1.86          -18.9
2.06          -16.2
2.36          -12.0
2.66          -8.7
3.16          -5.2
3.66          -3.2
4.66          -1.4
5.66          -0.7
7.66          -0.3

**CPC and C=C, P···C**

distance (Å)  interaction energy (kcal/mol)
3.43          -0.9
3.63          -1.7
3.83          -1.8
4.03          -1.7
4.23          -1.5
4.53          -1.1
4.83          -0.8
5.33          -0.5
5.83          -0.3
6.83          -0.1
7.83          -0.1
9.83          0.0

**CCl and C1=CCC=C1, Cl···C**

distance (Å)  interaction energy (kcal/mol)
3.36          -1.3
3.56          -2.9
3.76          -3.2
3.96          -3.1
4.16          -2.7
4.46          -2.0
4.76          -1.5
5.26          -0.9
5.76          -0.6
6.76          -0.3
7.76          -0.1
9.76          0.0

**CC(O)(O)CF and C, H···C**

distance (Å)  interaction energy (kcal/mol)
2.11          -0.6
2.31          -1.6
2.51          -1.8
2.71          -1.7
2.91          -1.4
3.21          -1.1
3.51          -0.7
4.01          -0.4
4.51          -0.2
5.51          -0.1
6.51          0.0
8.51          0.0